# Proton affinities, computed (gas phase, 298.15 K, machine-learned potential, ±0.5 kcal/mol)

## CC(=O)c1cccc(C=CCCl)c1

{"ion_formed": "CC(=[OH+])c1cccc(C=CCCl)c1", "atom": "O", "proton_affinity_kcal_per_mol": 205.8}

## C=CC(=O)OC[N+](=O)[O-]

{"ion_formed": "C=CC(=[OH+])OC[N+](=O)[O-]", "atom": "O", "proton_affinity_kcal_per_mol": 187.8}